Electron affinities of radicals, calculated (gas phase, 298.15 K, ±0.5 kcal/mol)

radical: anion; electron affinity (kcal/mol)
COC(=O)C=C[CH]C=O: COC(=O)C=C[CH-]C=O; 62.4